# Molecules in contact (calculated, gas phase, best geometry found, against the relaxed molecules far apart, from a machine-learned potential, ±0.004 eV)

| pair | energy gained on contact (eV) | closest contact |
| --- | --- | --- |
| c1cocn1 with O=c1cccc[nH]1 | 0.445 | N···H 1.96 Å |
| NO with N#N | 0.072 | H···N 2.30 Å |
| C1CNOC1 with Br | 0.350 | O···H 1.81 Å |

20
c1cocn1 and O=c1cccc[nH]1, energy gained on contact 0.445 eV
C -1.7249 -1.8310 -0.9321
C -2.2908 -2.7859 -1.6958
O -1.4780 -3.0142 -2.7754
C -0.4497 -2.1693 -2.5986
N -0.5273 -1.4418 -1.5355
H -2.0456 -1.3755 -0.0105
H -3.1892 -3.3683 -1.6378
H 0.3252 -2.1780 -3.3434
O -1.3406 0.1990 1.4561
C -0.2873 0.8260 1.3705
C 0.1782 1.8142 2.3192
C 1.3637 2.4589 2.1479
C 2.1923 2.1850 1.0250
C 1.7588 1.2610 0.1301
N 0.5736 0.6188 0.3022
H -0.4641 2.0080 3.1644
H 1.6827 3.1919 2.8765
H 3.1336 2.6879 0.8784
H 2.3149 0.9854 -0.7530
H 0.2743 -0.0722 -0.3884

7
NO and N#N, energy gained on contact 0.072 eV
N 0.1841 -0.8567 0.7035
O -0.9139 -0.9500 -0.2192
H -0.2494 -0.9891 1.6106
H 0.7194 -1.7003 0.5303
H -0.8399 -0.1250 -0.7034
N 0.9043 2.7219 -0.8832
N 0.1955 1.8992 -1.0386

14
C1CNOC1 and Br, energy gained on contact 0.350 eV
C -0.2029 -0.2799 -1.0898
C -1.2471 -0.1889 0.0383
N -0.5524 -0.5723 1.2701
O 0.7833 -0.1026 1.0537
C 1.1091 -0.4137 -0.3124
H -0.3679 -1.1430 -1.7305
H -0.2149 0.6152 -1.7058
H -1.6003 0.8325 0.1568
H -2.1030 -0.8448 -0.1041
H -0.4577 -1.5869 1.2854
H 1.5053 -1.4300 -0.3533
H 1.8787 0.2907 -0.6174
Br 0.7239 3.1222 0.9312
H 0.7459 1.7016 1.1777